Conformers (computed, isolated molecules, atoms numbered as in the SMILES, hydrogens last, ±0.1 kcal/mol):

**OCC[C@]12CCCS[C@H]1OCC2**

{"conformer": "1", "shape": "H13-O1-C2-C3 71°; O1-C2-C3-C4 -76°; C2-C3-C4-C5 -174°; C3 on C4 equatorial; C12 on C4 axial; O10 on C9 equatorial; hydrogen bond O1-H···O10 1.90 Å", "delta_e_kcal_per_mol": 0.00}
{"conformer": "2", "shape": "H13-O1-C2-C3 -59°; O1-C2-C3-C4 72°; C2-C3-C4-C5 52°; C3 on C4 axial; C12 on C4 equatorial; O10 on C9 axial", "delta_e_kcal_per_mol": 0.98}
{"conformer": "3", "shape": "H13-O1-C2-C3 175°; O1-C2-C3-C4 77°; C2-C3-C4-C5 -62°; C3 on C4 axial; C12 on C4 equatorial; O10 on C9 axial", "delta_e_kcal_per_mol": 1.42}
{"conformer": "4", "shape": "H13-O1-C2-C3 -179°; O1-C2-C3-C4 -173°; C2-C3-C4-C5 -60°; C3 on C4 axial; C12 on C4 equatorial; O10 on C9 axial", "delta_e_kcal_per_mol": 1.46}
{"conformer": "5", "shape": "H13-O1-C2-C3 178°; O1-C2-C3-C4 61°; C2-C3-C4-C5 159°; C3 on C4 axial; C12 on C4 equatorial; O10 on C9 axial", "delta_e_kcal_per_mol": 1.58}

**C=C[C@H](CF)C[C@H](C=C)C(=O)OC**

{"conformer": "1", "shape": "C1-C2-C3-C4 -124°; C2-C3-C4-F5 -67°; C2-C3-C6-C7 179°; C3-C6-C7-C8 176°; C6-C7-C8-C9 113°", "delta_e_kcal_per_mol": 0.00}
{"conformer": "2", "shape": "C1-C2-C3-C4 -120°; C2-C3-C4-F5 62°; C2-C3-C6-C7 -63°; C3-C6-C7-C8 -167°; C6-C7-C8-C9 121°", "delta_e_kcal_per_mol": 0.11}
{"conformer": "3", "shape": "C1-C2-C3-C4 -114°; C2-C3-C4-F5 177°; C2-C3-C6-C7 -80°; C3-C6-C7-C8 -179°; C6-C7-C8-C9 120°", "delta_e_kcal_per_mol": 0.20}
{"conformer": "4", "shape": "C1-C2-C3-C4 -117°; C2-C3-C4-F5 62°; C2-C3-C6-C7 -62°; C3-C6-C7-C8 -63°; C6-C7-C8-C9 120°", "delta_e_kcal_per_mol": 0.63}
{"conformer": "5", "shape": "C1-C2-C3-C4 124°; C2-C3-C4-F5 -72°; C2-C3-C6-C7 -179°; C3-C6-C7-C8 176°; C6-C7-C8-C9 112°", "delta_e_kcal_per_mol": 0.82}

**C=C[C@H](CF)C[C@@H](C=C)C(=O)OC**

{"conformer": "1", "shape": "C1-C2-C3-C4 -123°; C2-C3-C4-F5 -63°; C2-C3-C6-C7 -62°; C3-C6-C7-C8 179°; C6-C7-C8-C9 -121°", "delta_e_kcal_per_mol": 0.00}
{"conformer": "2", "shape": "C1-C2-C3-C4 -129°; C2-C3-C4-F5 61°; C2-C3-C6-C7 -66°; C3-C6-C7-C8 180°; C6-C7-C8-C9 -122°", "delta_e_kcal_per_mol": 1.08}
{"conformer": "3", "shape": "C1-C2-C3-C4 -122°; C2-C3-C4-F5 -68°; C2-C3-C6-C7 180°; C3-C6-C7-C8 59°; C6-C7-C8-C9 -121°", "delta_e_kcal_per_mol": 1.16}
{"conformer": "4", "shape": "C1-C2-C3-C4 -119°; C2-C3-C4-F5 179°; C2-C3-C6-C7 -62°; C3-C6-C7-C8 177°; C6-C7-C8-C9 5°", "delta_e_kcal_per_mol": 1.41}
{"conformer": "5", "shape": "C1-C2-C3-C4 14°; C2-C3-C4-F5 -70°; C2-C3-C6-C7 -57°; C3-C6-C7-C8 -177°; C6-C7-C8-C9 -115°", "delta_e_kcal_per_mol": 1.64}

**O=CCNC(=O)Cc1ccncc1**

{"conformer": "1", "shape": "O1-C2-C3-N4 0°; C2-C3-N4-C5 179°; C3-N4-C5-O6 -1°; N4-C5-C7-C8 -101°; C5-C7-C8-C9 120°", "delta_e_kcal_per_mol": 0.00}
{"conformer": "2", "shape": "O1-C2-C3-N4 0°; C2-C3-N4-C5 176°; C3-N4-C5-O6 3°; N4-C5-C7-C8 99°; C5-C7-C8-C9 -124°", "delta_e_kcal_per_mol": 0.01}
{"conformer": "3", "shape": "O1-C2-C3-N4 -1°; C2-C3-N4-C5 -170°; C3-N4-C5-O6 -5°; N4-C5-C7-C8 -92°; C5-C7-C8-C9 118°", "delta_e_kcal_per_mol": 0.03}
{"conformer": "4", "shape": "O1-C2-C3-N4 -3°; C2-C3-N4-C5 -80°; C3-N4-C5-O6 -16°; N4-C5-C7-C8 -19°; C5-C7-C8-C9 -65°", "delta_e_kcal_per_mol": 0.43}

**C[S@](=O)[C@H](Br)CC[SiH3]**

{"conformer": "1", "shape": "C1-S2-C4-Br5 -73°; S2-C4-C6-C7 58°; C4-C6-C7-Si8 177°", "delta_e_kcal_per_mol": 0.00}
{"conformer": "2", "shape": "C1-S2-C4-Br5 -70°; S2-C4-C6-C7 -172°; C4-C6-C7-Si8 178°", "delta_e_kcal_per_mol": 0.04}
{"conformer": "3", "shape": "C1-S2-C4-Br5 -71°; S2-C4-C6-C7 -177°; C4-C6-C7-Si8 61°", "delta_e_kcal_per_mol": 0.50}
{"conformer": "4", "shape": "C1-S2-C4-Br5 -73°; S2-C4-C6-C7 -81°; C4-C6-C7-Si8 -180°", "delta_e_kcal_per_mol": 1.28}
{"conformer": "5", "shape": "C1-S2-C4-Br5 -71°; S2-C4-C6-C7 -77°; C4-C6-C7-Si8 -62°", "delta_e_kcal_per_mol": 1.85}

**C[S@](=O)[C@@H](Br)CC[SiH3]**

{"conformer": "1", "shape": "C1-S2-C4-Br5 -71°; S2-C4-C6-C7 162°; C4-C6-C7-Si8 180°", "delta_e_kcal_per_mol": 0.00}
{"conformer": "2", "shape": "C1-S2-C4-Br5 -71°; S2-C4-C6-C7 163°; C4-C6-C7-Si8 -69°", "delta_e_kcal_per_mol": 0.78}
{"conformer": "3", "shape": "C1-S2-C4-Br5 56°; S2-C4-C6-C7 172°; C4-C6-C7-Si8 -178°", "delta_e_kcal_per_mol": 1.15}
{"conformer": "4", "shape": "C1-S2-C4-Br5 54°; S2-C4-C6-C7 64°; C4-C6-C7-Si8 177°", "delta_e_kcal_per_mol": 1.18}
{"conformer": "5", "shape": "C1-S2-C4-Br5 -77°; S2-C4-C6-C7 64°; C4-C6-C7-Si8 -179°", "delta_e_kcal_per_mol": 1.64}